**Enthalpies of isomers, calculated (isolated molecules, 298.15 K)**

C13H21N3O (±0.012 eV)

isomer: relative enthalpy (eV)
CCc1ncc(NC(=O)[C@H]2CCC[C@@H]2C)n1C: 0.000
CCc1ncc(NC(=O)[C@H]2CCC[C@H]2C)n1C: 0.047

C7H11NO2 (±0.009 eV)

CC(=O)N/C=C\C[C@H]1CO1: 0.000
CC(=O)N/C=C/C[C@H]1CO1: 0.097

C5H14N2O2S (±0.02 eV)

CS(=O)(=O)CC(CN)CN: 0.000
CN(C)C[C@H](N)S(C)(=O)=O: 0.345

C12H14N4OS (±0.012 eV)

C=CC[C@](C)(N)[C@H](C=C)C(=O)c1nnsc1C#N: 0.000
C=CC[C@](C)(N)[C@@H](C=C)C(=O)c1nnsc1C#N: 0.021

C12H16ClNO (±0.011 eV)

C[C@H]1C[C@@H](Cl)CC[C@@H]1Oc1ccccn1: 0.000
C[C@H]1C[C@H](Cl)CC[C@H]1Oc1ccccn1: 0.004
C[C@H]1C[C@H](Cl)CC[C@@H]1Oc1ccccn1: 0.010
C[C@H]1C[C@@H](Cl)CC[C@H]1Oc1ccccn1: 0.010

C5H11NS (±0.007 eV)

CS/C(C)=C\CN: 0.000
CS/C(C)=C/CN: 0.060